**Computed enthalpies of homolysis of ON=Cc1ncc[nH]1 (isolated molecules, 298.15 K, some bonds left out, ±0.5 kcal/mol)**

| bond | radicals formed | enthalpy of homolysis (kcal/mol) |
| --- | --- | --- |
| N-O | hydroxyl radical ([OH]) + [N]=Cc1ncc[nH]1 | 64.7 |
| O-H | [O]N=Cc1ncc[nH]1 + hydrogen atom ([H]) | 84.5 |
| N-H | ON=CC1=NC=C[N]1 + hydrogen atom ([H]) | 94.2 |
| C-H | ON=Cc1n[c]c[nH]1 + hydrogen atom ([H]) | 117.6 |
| C-H | ON=Cc1nc[c][nH]1 + hydrogen atom ([H]) | 120.3 |
| C-C | [CH]=NO + [c]1ncc[nH]1 | 120.3 |